Conformers (calculated, isolated molecules, atoms numbered as in the SMILES, hydrogens last, ±0.1 kcal/mol)

O=S(=O)([C@@H]1CNCCc2cncnc2C1)[C@@H]1CS1:

| conformer | shape | relative energy (kcal/mol) |
| --- | --- | --- |
| 1 | O1-S2-C4-C5 -63°; O1-S2-C16-C17 19° | 0.00 |
| 2 | O1-S2-C4-C5 -36°; O1-S2-C16-C17 -87° | 0.25 |
| 3 | O1-S2-C4-C5 -68°; O1-S2-C16-C17 24°; hydrogen bond N6-H···O3 2.16 Å | 0.34 |
| 4 | O1-S2-C4-C5 -79°; O1-S2-C16-C17 24° | 0.35 |
| 5 | O1-S2-C4-C5 70°; O1-S2-C16-C17 18° | 1.54 |

C=C(C)NC(=S)NS(C)(=O)=O:

| conformer | shape | relative energy (kcal/mol) |
| --- | --- | --- |
| 1 | C1-C2-N4-C5 -2°; C2-N4-C5-S6 5°; N4-C5-N7-S8 42°; C5-N7-S8-C9 59°; hydrogen bond N4-H···O10 1.95 Å | 0.00 |
| 2 | C1-C2-N4-C5 -148°; C2-N4-C5-S6 5°; N4-C5-N7-S8 29°; C5-N7-S8-C9 62°; hydrogen bond N4-H···O11 1.96 Å | 0.98 |
| 3 | C1-C2-N4-C5 -34°; C2-N4-C5-S6 172°; N4-C5-N7-S8 162°; C5-N7-S8-C9 74° | 3.66 |
| 4 | C1-C2-N4-C5 44°; C2-N4-C5-S6 179°; N4-C5-N7-S8 161°; C5-N7-S8-C9 74° | 4.00 |

C#Cc1cc(C(F)(F)F)nc([N+](=O)[O-])c1O:

| conformer | shape | relative energy (kcal/mol) |
| --- | --- | --- |
| 1 | C4-C5-C6-F7 122°; N10-C11-N12-O13 178°; C11-C15-O16-H19 1°; hydrogen bond O16-H···O13 1.72 Å | 0.00 |
| 2 | C4-C5-C6-F7 62°; N10-C11-N12-O13 91°; C11-C15-O16-H19 180° | 6.57 |

COC/C=N/C(=O)CB(O)O:

| conformer | shape | relative energy (kcal/mol) |
| --- | --- | --- |
| 1 | C1-O2-C3-C4 71°; O2-C3-C4-N5 -139°; C4-N5-C6-O7 -63°; N5-C6-C8-B9 141°; C6-C8-B9-O10 -160°; hydrogen bond O11-H···O7 1.93 Å | 0.00 |
| 2 | C1-O2-C3-C4 -179°; O2-C3-C4-N5 -158°; C4-N5-C6-O7 -42°; N5-C6-C8-B9 57°; C6-C8-B9-O10 147°; hydrogen bond O11-H···N5 1.99 Å | 0.22 |
| 3 | C1-O2-C3-C4 -70°; O2-C3-C4-N5 137°; C4-N5-C6-O7 -62°; N5-C6-C8-B9 142°; C6-C8-B9-O10 22°; hydrogen bond O10-H···O7 1.93 Å | 0.25 |